**Computed conformers (gas phase, atoms numbered as in the SMILES, hydrogens last, ±0.1 kcal/mol)**

CSCOC(=S)CB(O)O

conformer,shape,ΔE (kcal/mol)
1,C1-S2-C3-O4 -74°; S2-C3-O4-C5 -79°; C3-O4-C5-S6 -12°; O4-C5-C7-B8 -80°; C5-C7-B8-O9 1°,0.00
2,C1-S2-C3-O4 74°; S2-C3-O4-C5 83°; C3-O4-C5-S6 2°; O4-C5-C7-B8 -121°; C5-C7-B8-O9 149°,0.17
3,C1-S2-C3-O4 70°; S2-C3-O4-C5 -179°; C3-O4-C5-S6 -2°; O4-C5-C7-B8 -121°; C5-C7-B8-O9 -36°,0.49

CSCOC(=S)CC#N

conformer,shape,ΔE (kcal/mol)
1,C1-S2-C3-O4 68°; S2-C3-O4-C5 79°; C3-O4-C5-S6 9°; O4-C5-C7-C8 54°,0.00
2,C1-S2-C3-O4 -67°; S2-C3-O4-C5 177°; C3-O4-C5-S6 5°; O4-C5-C7-C8 48°,0.55
3,C1-S2-C3-O4 -76°; S2-C3-O4-C5 -81°; C3-O4-C5-S6 -2°; O4-C5-C7-C8 47°,0.65
4,C1-S2-C3-O4 71°; S2-C3-O4-C5 177°; C3-O4-C5-S6 1°; O4-C5-C7-C8 51°,1.65

CSCOC(=S)CC(=O)O

conformer,shape,ΔE (kcal/mol)
1,C1-S2-C3-O4 -71°; S2-C3-O4-C5 169°; C3-O4-C5-S6 6°; O4-C5-C7-C8 72°; C5-C7-C8-O9 -3°,0.00
2,C1-S2-C3-O4 -75°; S2-C3-O4-C5 -85°; C3-O4-C5-S6 1°; O4-C5-C7-C8 71°; C5-C7-C8-O9 7°,0.64
3,C1-S2-C3-O4 -67°; S2-C3-O4-C5 -80°; C3-O4-C5-S6 -6°; O4-C5-C7-C8 -93°; C5-C7-C8-O9 -139°,1.02
4,C1-S2-C3-O4 70°; S2-C3-O4-C5 -179°; C3-O4-C5-S6 -3°; O4-C5-C7-C8 -59°; C5-C7-C8-O9 144°,1.29
5,C1-S2-C3-O4 -70°; S2-C3-O4-C5 175°; C3-O4-C5-S6 5°; O4-C5-C7-C8 90°; C5-C7-C8-O9 150°,1.36

CSCOC(=S)CC(C)(C)C

conformer,shape,ΔE (kcal/mol)
1,C1-S2-C3-O4 74°; S2-C3-O4-C5 82°; C3-O4-C5-S6 4°; O4-C5-C7-C8 92°; C5-C7-C8-C9 -171°,0.00
2,C1-S2-C3-O4 -70°; S2-C3-O4-C5 178°; C3-O4-C5-S6 2°; O4-C5-C7-C8 88°; C5-C7-C8-C9 -56°,0.71
3,C1-S2-C3-O4 69°; S2-C3-O4-C5 174°; C3-O4-C5-S6 1°; O4-C5-C7-C8 84°; C5-C7-C8-C9 61°,1.07
4,C1-S2-C3-O4 -75°; S2-C3-O4-C5 175°; C3-O4-C5-S6 1°; O4-C5-C7-C8 68°; C5-C7-C8-C9 45°,1.50
5,C1-S2-C3-O4 180°; S2-C3-O4-C5 176°; C3-O4-C5-S6 2°; O4-C5-C7-C8 82°; C5-C7-C8-C9 61°,4.09

CSCOC(=S)CC(F)F

conformer,shape,ΔE (kcal/mol)
1,C1-S2-C3-O4 68°; S2-C3-O4-C5 79°; C3-O4-C5-S6 6°; O4-C5-C7-C8 96°; C5-C7-C8-F9 -64°,0.00
2,C1-S2-C3-O4 74°; S2-C3-O4-C5 82°; C3-O4-C5-S6 2°; O4-C5-C7-C8 -114°; C5-C7-C8-F9 64°,0.42
3,C1-S2-C3-O4 -70°; S2-C3-O4-C5 172°; C3-O4-C5-S6 3°; O4-C5-C7-C8 102°; C5-C7-C8-F9 -61°,0.50
4,C1-S2-C3-O4 70°; S2-C3-O4-C5 79°; C3-O4-C5-S6 4°; O4-C5-C7-C8 43°; C5-C7-C8-F9 178°,0.96
5,C1-S2-C3-O4 -72°; S2-C3-O4-C5 178°; C3-O4-C5-S6 -1°; O4-C5-C7-C8 -57°; C5-C7-C8-F9 -63°,1.24

CSCOC(=S)CCC(C)=O

conformer,shape,ΔE (kcal/mol)
1,C1-S2-C3-O4 -71°; S2-C3-O4-C5 162°; C3-O4-C5-S6 6°; O4-C5-C7-C8 136°; C5-C7-C8-C9 -62°,0.00
2,C1-S2-C3-O4 -70°; S2-C3-O4-C5 174°; C3-O4-C5-S6 4°; O4-C5-C7-C8 -24°; C5-C7-C8-C9 73°,0.06
3,C1-S2-C3-O4 70°; S2-C3-O4-C5 178°; C3-O4-C5-S6 -1°; O4-C5-C7-C8 76°; C5-C7-C8-C9 -177°,1.60
4,C1-S2-C3-O4 -72°; S2-C3-O4-C5 -178°; C3-O4-C5-S6 -3°; O4-C5-C7-C8 -21°; C5-C7-C8-C9 -59°,1.63